Calculated reaction energies (gas phase, 298.15 K, ±0.03 eV):

| reaction | type | ΔH (eV) | ΔG (eV) |
| --- | --- | --- | --- |
| NCc1coc(O)n1 + ClCl ⇌ NCc1nc(O)oc1Cl + Cl | chlorination of the aromatic ring | -1.059 | -1.047 |
| NCc1coc(S)n1 + O[N+](=O)[O-] ⇌ NCc1nc(S)oc1[N+](=O)[O-] + O | nitration of the aromatic ring with nitric acid | -0.989 | -0.933 |
| NCc1nc(Br)co1 + C ⇌ CN + Cc1nc(Br)co1 | exchange of groups with methane | 0.149 | 0.069 |
| NCc1nc(O)co1 + ClCl ⇌ NC(Cl)c1nc(O)co1 + Cl | chlorination of a saturated carbon | -1.353 | -1.310 |
| NCc1ncco1 + ClCl ⇌ NCc1ncc(Cl)o1 + Cl | chlorination of the aromatic ring | -1.098 | -1.077 |
| Nc1coc(Br)n1 + Cl ⇌ Nc1coc(Cl)n1 + Br | exchange of bromine for chlorine | 0.019 | 0.020 |
| Nc1coc(C2CC2)n1 + ClCl ⇌ Nc1coc(C2(Cl)CC2)n1 + Cl | chlorination of a saturated carbon | -1.107 | -1.070 |